Conformers, calculated (isolated molecules, atoms numbered as in the SMILES, hydrogens last, ±0.1 kcal/mol)

CN(COC(F)(F)F)[C@@H]1CCC[C@@H]2COCC[C@]21B(O)O:

conformer: shape | ΔE (kcal/mol)
1: C1-N2-C3-O4 -69°; N2-C3-O4-C5 133°; C3-O4-C5-F6 178°; C1-N2-C9-C10 32°; C17-C18-B19-O20 38° | 0.00
2: C1-N2-C3-O4 -69°; N2-C3-O4-C5 -180°; C3-O4-C5-F6 -179°; C1-N2-C9-C10 37°; C17-C18-B19-O20 31° | 2.78
3: C1-N2-C3-O4 -65°; N2-C3-O4-C5 -126°; C3-O4-C5-F6 -59°; C1-N2-C9-C10 39°; C17-C18-B19-O20 -153° | 2.95
4: C1-N2-C3-O4 -106°; N2-C3-O4-C5 78°; C3-O4-C5-F6 -67°; C1-N2-C9-C10 -81°; C17-C18-B19-O20 36°; hydrogen bond O20-H···O4 2.03 Å | 3.64
5: C1-N2-C3-O4 78°; N2-C3-O4-C5 -159°; C3-O4-C5-F6 66°; C1-N2-C9-C10 42°; C17-C18-B19-O20 -154° | 7.39

CN(COC(F)(F)F)[C@@H]1CCC[C@H]2COCC[C@@]21B(O)O:

1: C1-N2-C3-O4 -70°; N2-C3-O4-C5 166°; C3-O4-C5-F6 176°; C1-N2-C9-C10 31°; C17-C18-B19-O20 113°; N2 on C9 axial; C14 on C13 equatorial; C17 on C18 equatorial; B19 on C18 axial; C12 on C13 equatorial; B19 on C18 axial; C9 on C18 equatorial | 0.00
2: C1-N2-C3-O4 -71°; N2-C3-O4-C5 -175°; C3-O4-C5-F6 -178°; C1-N2-C9-C10 44°; C17-C18-B19-O20 114° | 2.22
3: C1-N2-C3-O4 87°; N2-C3-O4-C5 -101°; C3-O4-C5-F6 178°; C1-N2-C9-C10 77°; C17-C18-B19-O20 115°; N2 on C9 axial; C14 on C13 equatorial; C17 on C18 equatorial; B19 on C18 axial; C12 on C13 equatorial; B19 on C18 axial; C9 on C18 equatorial | 2.49
4: C1-N2-C3-O4 60°; N2-C3-O4-C5 -172°; C3-O4-C5-F6 62°; C1-N2-C9-C10 -86°; C17-C18-B19-O20 -38° | 3.04
5: C1-N2-C3-O4 74°; N2-C3-O4-C5 -165°; C3-O4-C5-F6 -176°; C1-N2-C9-C10 67°; C17-C18-B19-O20 99° | 4.38

CN(COC(F)(F)F)[C@@H]1CCC[C@H]2COCC[C@]21B(O)O:

1: C1-N2-C3-O4 60°; N2-C3-O4-C5 -170°; C3-O4-C5-F6 -58°; C1-N2-C9-C10 -88°; C17-C18-B19-O20 41°; N2 on C9 axial; C14 on C13 equatorial; C17 on C18 axial; B19 on C18 equatorial; C12 on C13 axial; B19 on C18 axial; C9 on C18 equatorial | 0.00
2: C1-N2-C3-O4 -73°; N2-C3-O4-C5 173°; C3-O4-C5-F6 62°; C1-N2-C9-C10 -137°; C17-C18-B19-O20 158°; N2 on C9 equatorial; C14 on C13 axial; C17 on C18 equatorial; B19 on C18 axial; C12 on C13 equatorial; B19 on C18 equatorial; C9 on C18 axial | 1.83

O=C(Cc1ccco1)[C@@H](O)C(F)(F)F:

1: O1-C2-C3-C4 131°; C2-C3-C4-C5 116°; O1-C2-C9-O10 -9°; C2-C9-O10-H21 12°; C2-C9-C11-F12 -176°; hydrogen bond O10-H···O1 1.98 Å | 0.00
2: O1-C2-C3-C4 113°; C2-C3-C4-C5 -90°; O1-C2-C9-O10 -10°; C2-C9-O10-H21 13°; C2-C9-C11-F12 -54°; hydrogen bond O10-H···O1 1.98 Å | 0.68
3: O1-C2-C3-C4 20°; C2-C3-C4-C5 -15°; O1-C2-C9-O10 -1°; C2-C9-O10-H21 4°; C2-C9-C11-F12 -52°; hydrogen bond O10-H···O1 1.95 Å | 1.85
4: O1-C2-C3-C4 114°; C2-C3-C4-C5 -90°; O1-C2-C9-O10 162°; C2-C9-O10-H21 64°; C2-C9-C11-F12 -68° | 2.88